**Calculated bond strengths (gas phase, 298.15 K, some bonds left out, machine-learned potential, ±0.02 eV)**

C#CCOC(=O)CC(C)=O:

bond: radicals formed | bond dissociation enthalpy (eV)
C-C: [C]#C + [CH2]OC(=O)CC(C)=O | 5.272
C-O: C#C[CH2] + CC(=O)CC([O])=O | 3.282
C-O: C#CC[O] + CC(=O)C[C]=O | 4.334
C-C: C#CCO[C]=O + [CH2]C(C)=O | 3.760
C-C: C#CCOC([CH2])=O + acetyl radical (C[C]=O) | 3.389
C-C: C#CCOC(=O)C[C]=O + methyl radical ([CH3]) | 3.718
C-H: [C]#CCOC(=O)CC(C)=O + hydrogen atom ([H]) | 5.802
C-H: C#C[CH]OC(=O)CC(C)=O + hydrogen atom ([H]) | 3.823
C-H: C#CCOC(=O)[CH]C(C)=O + hydrogen atom ([H]) | 4.018
C-H: C#CCOC(=O)CC([CH2])=O + hydrogen atom ([H]) | 4.188

O=S(=O)(Cc1ccccc1)NCO:

C-S: O=[S](=O)NCO + benzyl radical ([CH2]c1ccccc1) | 2.878
C-C: [CH2]S(=O)(=O)NCO + phenyl radical ([c]1ccccc1) | 4.635
N-S: O=[S](=O)Cc1ccccc1 + [NH]CO | 3.372
C-N: [NH]S(=O)(=O)Cc1ccccc1 + [CH2]O | 4.038
C-O: [CH2]NS(=O)(=O)Cc1ccccc1 + hydroxyl radical ([OH]) | 4.217
C-H: O=S(=O)([CH]c1ccccc1)NCO + hydrogen atom ([H]) | 4.018
C-H: O=S(=O)(Cc1[c]cccc1)NCO + hydrogen atom ([H]) | 4.934
C-H: O=S(=O)(Cc1c[c]ccc1)NCO + hydrogen atom ([H]) | 4.903
C-H: O=S(=O)(Cc1cc[c]cc1)NCO + hydrogen atom ([H]) | 4.904
N-H: O=S(=O)(Cc1ccccc1)[N]CO + hydrogen atom ([H]) | 4.604
C-H: O=S(=O)(Cc1ccccc1)N[CH]O + hydrogen atom ([H]) | 4.147
O-H: [O]CNS(=O)(=O)Cc1ccccc1 + hydrogen atom ([H]) | 4.670

CSc1cnc(Cc2ccccc2)nc1:

C-S: methyl radical ([CH3]) + [S]c1cnc(Cc2ccccc2)nc1 | 2.910
C-S: C[S] + [c]1cnc(Cc2ccccc2)nc1 | 3.785
C-C: CSc1cn[c]nc1 + benzyl radical ([CH2]c1ccccc1) | 3.926
C-C: [CH2]c1ncc(SC)cn1 + phenyl radical ([c]1ccccc1) | 3.987
C-H: [CH2]Sc1cnc(Cc2ccccc2)nc1 + hydrogen atom ([H]) | 4.089
C-H: CSc1[c]nc(Cc2ccccc2)nc1 + hydrogen atom ([H]) | 4.570
C-H: CSc1cnc([CH]c2ccccc2)nc1 + hydrogen atom ([H]) | 3.541
C-H: CSc1cnc(Cc2[c]cccc2)nc1 + hydrogen atom ([H]) | 4.897
C-H: CSc1cnc(Cc2c[c]ccc2)nc1 + hydrogen atom ([H]) | 4.875
C-H: CSc1cnc(Cc2cc[c]cc2)nc1 + hydrogen atom ([H]) | 4.890

CC(=O)OOCC1CCC1:

C-O: acetyl radical (C[C]=O) + [O]OCC1CCC1 | 3.363
O-O: CC([O])=O + [O]CC1CCC1 | 1.556
C-O: CC(=O)O[O] + [CH2]C1CCC1 | 3.272
C-H: [CH2]C(=O)OOCC1CCC1 + hydrogen atom ([H]) | 4.283
C-H: CC(=O)OOC[C]1CCC1 + hydrogen atom ([H]) | 4.269
C-H: CC(=O)OOCC1[CH]CC1 + hydrogen atom ([H]) | 4.345
C-H: CC(=O)OOCC1C[CH]C1 + hydrogen atom ([H]) | 4.323

Cc1cccc(NC(=O)CC(=O)O)c1:

C-C: methyl radical ([CH3]) + O=C(O)CC(=O)Nc1c[c]ccc1 | 4.474
C-N: Cc1c[c]ccc1 + [NH]C(=O)CC(=O)O | 4.891
C-N: Cc1cccc([NH])c1 + O=[C]CC(=O)O | 3.769
C-C: Cc1cccc(N[C]=O)c1 + [CH2]C(=O)O | 3.639
C-C: [CH2]C(=O)Nc1cccc(C)c1 + O=[C]O | 3.872
C-O: Cc1cccc(NC(=O)C[C]=O)c1 + hydroxyl radical ([OH]) | 4.789
C-H: [CH2]c1cccc(NC(=O)CC(=O)O)c1 + hydrogen atom ([H]) | 3.891
C-H: Cc1[c]ccc(NC(=O)CC(=O)O)c1 + hydrogen atom ([H]) | 4.911
C-H: Cc1c[c]cc(NC(=O)CC(=O)O)c1 + hydrogen atom ([H]) | 4.879
C-H: Cc1cc[c]c(NC(=O)CC(=O)O)c1 + hydrogen atom ([H]) | 4.933
N-H: Cc1cccc([N]C(=O)CC(=O)O)c1 + hydrogen atom ([H]) | 4.228
C-H: Cc1cccc(NC(=O)[CH]C(=O)O)c1 + hydrogen atom ([H]) | 3.994
O-H: Cc1cccc(NC(=O)CC([O])=O)c1 + hydrogen atom ([H]) | 4.847
C-H: Cc1[c]c(NC(=O)CC(=O)O)ccc1 + hydrogen atom ([H]) | 4.908

NC(=O)NCc1ccccc1:

C-N: amino radical ([NH2]) + O=[C]NCc1ccccc1 | 4.204
C-N: N[C]=O + [NH]Cc1ccccc1 | 4.112
C-N: [NH]C(N)=O + benzyl radical ([CH2]c1ccccc1) | 3.446
C-C: [CH2]NC(N)=O + phenyl radical ([c]1ccccc1) | 4.185
N-H: [NH]C(=O)NCc1ccccc1 + hydrogen atom ([H]) | 4.665
N-H: NC(=O)[N]Cc1ccccc1 + hydrogen atom ([H]) | 4.483
C-H: NC(=O)N[CH]c1ccccc1 + hydrogen atom ([H]) | 3.710
C-H: NC(=O)NCc1[c]cccc1 + hydrogen atom ([H]) | 4.914
C-H: NC(=O)NCc1c[c]ccc1 + hydrogen atom ([H]) | 4.878
C-H: NC(=O)NCc1cc[c]cc1 + hydrogen atom ([H]) | 4.888